**Bond strengths, computed (isolated molecules, 298.15 K, ±0.5 kcal/mol)**

CC(CO)C1CC1:

| bond | radicals formed | bond dissociation enthalpy (kcal/mol) |
| --- | --- | --- |
| C-C | C[CH]C1CC1 + [CH2]O | 84.3 |
| C-C | methyl radical ([CH3]) + OC[CH]C1CC1 | 87.6 |
| C-O | [CH2]C(C)C1CC1 + hydroxyl radical ([OH]) | 95.0 |
| C-H | CC([CH]O)C1CC1 + hydrogen atom ([H]) | 96.4 |
| C-H | C[C](CO)C1CC1 + hydrogen atom ([H]) | 96.6 |
| C-C | C[CH]CO + [CH]1CC1 | 98.3 |
| C-H | [CH2]C(CO)C1CC1 + hydrogen atom ([H]) | 101.8 |
| O-H | CC(C[O])C1CC1 + hydrogen atom ([H]) | 105.1 |
| C-H | CC(CO)[C]1CC1 + hydrogen atom ([H]) | 106.3 |
| C-H | CC(CO)C1[CH]C1 + hydrogen atom ([H]) | 108.6 |

ClCC=CC=CC1CC1:

| bond | radicals formed | bond dissociation enthalpy (kcal/mol) |
| --- | --- | --- |
| C-Cl | chlorine atom ([Cl]) + [CH2]C=CC=CC1CC1 | 64.1 |
| C-H | Cl[CH]C=CC=CC1CC1 + hydrogen atom ([H]) | 80.1 |
| C-H | ClCC=CC=C[C]1CC1 + hydrogen atom ([H]) | 89.2 |
| C-H | ClCC=[C]C=CC1CC1 + hydrogen atom ([H]) | 100.1 |
| C-H | ClCC=C[C]=CC1CC1 + hydrogen atom ([H]) | 100.9 |
| C-C | [CH2]Cl + [CH]=CC=CC1CC1 | 101.1 |
| C-H | ClCC=CC=[C]C1CC1 + hydrogen atom ([H]) | 107.3 |
| C-H | ClCC=CC=CC1[CH]C1 + hydrogen atom ([H]) | 108.4 |
| C-H | ClC[C]=CC=CC1CC1 + hydrogen atom ([H]) | 110.8 |
| C-C | [CH]=CC=CCCl + [CH]1CC1 | 111.2 |
| C-C | [CH]=CCCl + [CH]=CC1CC1 | 117.0 |